Computed conformers (isolated molecules, atoms numbered as in the SMILES, hydrogens last, from a machine-learned potential, ±0.4 kJ/mol):

C[C@@H](CCl)[C@@H]1[C@H](F)[C@@H](CO)N([Si](C)(C)C)[C@@H]2SC[C@H](OCN)[C@@]12C

{"conformer": "1", "shape": "C1-C2-C3-Cl4 -66°; C1-C2-C5-C6 -51°; C6-C8-C9-O10 56°; C8-C9-O10-H36 176°; C8-N11-Si12-C13 -4°; C2 on C5 equatorial; F7 on C6 axial; C9 on C8 axial; Si12 on N11 equatorial; S17 on C16 equatorial; C19 on C23 equatorial; C24 on C23 axial", "energy_above_the_lowest_kj_per_mol": 0.00}
{"conformer": "2", "shape": "C1-C2-C3-Cl4 -179°; C1-C2-C5-C6 85°; C6-C8-C9-O10 -61°; C8-C9-O10-H36 -67°; C8-N11-Si12-C13 -2°; C2 on C5 equatorial; F7 on C6 axial; C9 on C8 axial; Si12 on N11 equatorial; S17 on C16 equatorial; C19 on C23 equatorial; C24 on C23 axial", "energy_above_the_lowest_kj_per_mol": 3.28}
{"conformer": "3", "shape": "C1-C2-C3-Cl4 -53°; C1-C2-C5-C6 92°; C6-C8-C9-O10 176°; C8-C9-O10-H36 -46°; C8-N11-Si12-C13 117°; C2 on C5 equatorial; F7 on C6 axial; C9 on C8 axial; Si12 on N11 equatorial; S17 on C16 equatorial; C19 on C23 equatorial; C24 on C23 axial", "energy_above_the_lowest_kj_per_mol": 6.27}
{"conformer": "4", "shape": "C1-C2-C3-Cl4 49°; C1-C2-C5-C6 -97°; C6-C8-C9-O10 -56°; C8-C9-O10-H36 -66°; C8-N11-Si12-C13 3°; C2 on C5 equatorial; F7 on C6 axial; C9 on C8 axial; Si12 on N11 equatorial; S17 on C16 equatorial; C19 on C23 equatorial; C24 on C23 axial", "energy_above_the_lowest_kj_per_mol": 10.97}
{"conformer": "5", "shape": "C1-C2-C3-Cl4 -174°; C1-C2-C5-C6 89°; C6-C8-C9-O10 -64°; C8-C9-O10-H36 175°; C8-N11-Si12-C13 -122°; C2 on C5 equatorial; F7 on C6 axial; C9 on C8 axial; Si12 on N11 equatorial; S17 on C16 equatorial; C19 on C23 equatorial; C24 on C23 axial", "energy_above_the_lowest_kj_per_mol": 12.23}

C[C@@H](CCl)[C@H]1[C@@H](F)[C@@H](CO)N([Si](C)(C)C)[C@@H]2SC[C@H](OCN)[C@@]12C

{"conformer": "1", "shape": "C1-C2-C3-Cl4 63°; C1-C2-C5-C6 34°; C6-C8-C9-O10 -60°; C8-C9-O10-H36 167°; C8-N11-Si12-C13 -15°", "energy_above_the_lowest_kj_per_mol": 0.00}
{"conformer": "2", "shape": "C1-C2-C3-Cl4 64°; C1-C2-C5-C6 -41°; C6-C8-C9-O10 -51°; C8-C9-O10-H36 77°; C8-N11-Si12-C13 -21°", "energy_above_the_lowest_kj_per_mol": 1.06}
{"conformer": "3", "shape": "C1-C2-C3-Cl4 64°; C1-C2-C5-C6 35°; C6-C8-C9-O10 84°; C8-C9-O10-H36 55°; C8-N11-Si12-C13 -135°", "energy_above_the_lowest_kj_per_mol": 2.93}
{"conformer": "4", "shape": "C1-C2-C3-Cl4 67°; C1-C2-C5-C6 -36°; C6-C8-C9-O10 -51°; C8-C9-O10-H36 76°; C8-N11-Si12-C13 -18°", "energy_above_the_lowest_kj_per_mol": 4.34}
{"conformer": "5", "shape": "C1-C2-C3-Cl4 64°; C1-C2-C5-C6 33°; C6-C8-C9-O10 -60°; C8-C9-O10-H36 165°; C8-N11-Si12-C13 104°", "energy_above_the_lowest_kj_per_mol": 11.84}

C[C@@H](CCl)[C@H]1CCNC[C@@]1(CCO)[C@@H](C)CF

{"conformer": "1", "shape": "C1-C2-C3-Cl4 -170°; C1-C2-C5-C6 -57°; C9-C10-C11-C12 -153°; C10-C11-C12-O13 -170°; C11-C12-O13-H36 -174°; C2 on C5 axial; C11 on C10 axial; C14 on C10 equatorial", "energy_above_the_lowest_kj_per_mol": 0.00}
{"conformer": "2", "shape": "C1-C2-C3-Cl4 -169°; C1-C2-C5-C6 -58°; C9-C10-C11-C12 71°; C10-C11-C12-O13 -63°; C11-C12-O13-H36 -169°; C2 on C5 axial; C11 on C10 axial; C14 on C10 equatorial", "energy_above_the_lowest_kj_per_mol": 3.52}
{"conformer": "3", "shape": "C1-C2-C3-Cl4 67°; C1-C2-C5-C6 -21°; C9-C10-C11-C12 59°; C10-C11-C12-O13 -180°; C11-C12-O13-H36 -60°; C2 on C5 equatorial; C11 on C10 equatorial; C14 on C10 axial", "energy_above_the_lowest_kj_per_mol": 5.93}
{"conformer": "4", "shape": "C1-C2-C3-Cl4 -63°; C1-C2-C5-C6 26°; C9-C10-C11-C12 -69°; C10-C11-C12-O13 66°; C11-C12-O13-H36 -61°; hydrogen bond O13-H···N8 1.84 Å", "energy_above_the_lowest_kj_per_mol": 13.72}
{"conformer": "5", "shape": "C1-C2-C3-Cl4 65°; C1-C2-C5-C6 49°; C9-C10-C11-C12 -57°; C10-C11-C12-O13 -172°; C11-C12-O13-H36 69°", "energy_above_the_lowest_kj_per_mol": 13.75}

C[C@@H](CCl)[C@H]1CCNC[C@]1(CCO)[C@@H](C)CF

{"conformer": "1", "shape": "C1-C2-C3-Cl4 -63°; C1-C2-C5-C6 -38°; C9-C10-C11-C12 -44°; C10-C11-C12-O13 85°; C11-C12-O13-H36 -21°; C2 on C5 equatorial; C11 on C10 axial; C14 on C10 equatorial; hydrogen bond O13-H···N8 1.98 Å", "energy_above_the_lowest_kj_per_mol": 0.00}
{"conformer": "2", "shape": "C1-C2-C3-Cl4 -171°; C1-C2-C5-C6 -47°; C9-C10-C11-C12 -44°; C10-C11-C12-O13 85°; C11-C12-O13-H36 -21°; C2 on C5 equatorial; C11 on C10 axial; C14 on C10 equatorial; hydrogen bond O13-H···N8 1.96 Å", "energy_above_the_lowest_kj_per_mol": 0.56}
{"conformer": "3", "shape": "C1-C2-C3-Cl4 -59°; C1-C2-C5-C6 -39°; C9-C10-C11-C12 -51°; C10-C11-C12-O13 -169°; C11-C12-O13-H36 -62°; C2 on C5 equatorial; C11 on C10 axial; C14 on C10 equatorial", "energy_above_the_lowest_kj_per_mol": 9.26}
{"conformer": "4", "shape": "C1-C2-C3-Cl4 66°; C1-C2-C5-C6 15°; C9-C10-C11-C12 -51°; C10-C11-C12-O13 -176°; C11-C12-O13-H36 -174°; C2 on C5 equatorial; C11 on C10 axial; C14 on C10 equatorial", "energy_above_the_lowest_kj_per_mol": 23.51}
{"conformer": "5", "shape": "C1-C2-C3-Cl4 -67°; C1-C2-C5-C6 155°; C9-C10-C11-C12 -44°; C10-C11-C12-O13 86°; C11-C12-O13-H36 -22°; C2 on C5 equatorial; C11 on C10 axial; C14 on C10 equatorial; hydrogen bond O13-H···N8 1.93 Å", "energy_above_the_lowest_kj_per_mol": 26.98}

C[C@@H](CCl)COC1(B(O)O[C@H](C)CO)CC1

{"conformer": "1", "shape": "C1-C2-C3-Cl4 179°; C1-C2-C5-O6 -70°; C2-C5-O6-C7 -178°; C5-O6-C7-B8 76°; O6-C7-B8-O9 10°", "energy_above_the_lowest_kj_per_mol": 0.00}
{"conformer": "2", "shape": "C1-C2-C3-Cl4 61°; C1-C2-C5-O6 -49°; C2-C5-O6-C7 -169°; C5-O6-C7-B8 80°; O6-C7-B8-O9 13°", "energy_above_the_lowest_kj_per_mol": 8.58}
{"conformer": "3", "shape": "C1-C2-C3-Cl4 -65°; C1-C2-C5-O6 176°; C2-C5-O6-C7 -176°; C5-O6-C7-B8 67°; O6-C7-B8-O9 -157°", "energy_above_the_lowest_kj_per_mol": 21.02}
{"conformer": "4", "shape": "C1-C2-C3-Cl4 -64°; C1-C2-C5-O6 177°; C2-C5-O6-C7 -178°; C5-O6-C7-B8 79°; O6-C7-B8-O9 14°; hydrogen bond O9-H···O6 2.28 Å", "energy_above_the_lowest_kj_per_mol": 22.95}